Calculated isomers (isolated molecules, 298.15 K)

C10H15N (±0.2 kcal/mol)

isomer,relative enthalpy (kcal/mol)
N#CC[C@@H]1C[C@H]2CCC[C@@H]1C2,0.0
N#CC[C@@H]1C[C@@H]2CCC[C@H]1C2,1.1

C19H34N2O2S (±0.3 kcal/mol)

isomer,relative enthalpy (kcal/mol)
C[C@@H]1C[C@@H](OCO[C@H]2CC[C@@H]3CNCC[C@@H]3C2)[C@H](S[C@H]2CCN2)C1,0.0
C[C@@H]1C[C@H](OCO[C@@H]2CC[C@H]3CNCC[C@@H]3C2)[C@@H](S[C@H]2CCN2)C1,1.7
C[C@@H]1C[C@@H](OCO[C@@H]2CC[C@@H]3CNCC[C@H]3C2)[C@H](S[C@H]2CCN2)C1,1.8
C[C@@H]1C[C@@H](OCO[C@@H]2CC[C@@H]3CNCC[C@@H]3C2)[C@H](S[C@H]2CCN2)C1,5.8

C18H22F2N2O (±1 kcal/mol)

isomer,relative enthalpy (kcal/mol)
O=C(N[C@@H]1CC[C@@H]2[C@@H]3CCC[C@@H]3[C@]2(C(F)F)N1)c1ccccc1,0.0
CC(=O)NCN[C@@H]1CC[C@H](C#Cc2ccccc2)[C@H](C(F)F)C1,19.0